Enthalpies of isomers, computed (isolated molecules, 298.15 K):

**C6H3F3N2O2 (±2 kJ/mol)**

isomer,ΔH relative to the lowest isomer listed (kJ/mol)
O=C(O)c1cnc(C(F)(F)F)cn1,16.2
O=[N+]([O-])c1cccnc1C(F)(F)F,336.1
O=[N+]([O-])c1ncccc1C(F)(F)F,328.3
O=C(O)c1ccnc(C(F)(F)F)n1,0.0
O=[N+]([O-])c1ccnc(C(F)(F)F)c1,311.7

**C9H16O3S (±1 kJ/mol)**

isomer,ΔH relative to the lowest isomer listed (kJ/mol)
CC(=O)O[C@@H](C[S@](C)=O)C1CCC1,0.0
CC(=O)O[C@@H](C[S@@](C)=O)C1CCC1,0.0

**C5H10N2O2 (±0.8 kJ/mol)**

isomer,ΔH relative to the lowest isomer listed (kJ/mol)
COC(=O)/C=N/CCN,0.0
COC(=O)/C=N\CCN,6.4

**C12H10N2O2S (±1.1 kJ/mol)**

isomer,ΔH relative to the lowest isomer listed (kJ/mol)
O=[N+]([O-])c1ccc(C/N=C\c2cccs2)cc1,20.3
O=[N+]([O-])c1ccc(C/N=C/c2cccs2)cc1,0.0

**C7H13NS (±0.8 kJ/mol)**

isomer,ΔH relative to the lowest isomer listed (kJ/mol)
C1C[C@@H]2CSCN[C@@H]2C1,8.5
C1C[C@@H]2CSCN[C@H]2C1,0.0

**C10H10F2O2 (±3 kJ/mol)**

isomer,ΔH relative to the lowest isomer listed (kJ/mol)
O=C(Cc1ccccc1)[C@@H](O)C(F)F,0.0
C=C[C@@H](O/C=C\c1ccco1)C(F)F,198.1

**C8H10O2 (±0.8 kJ/mol)**

isomer,ΔH relative to the lowest isomer listed (kJ/mol)
C#CCCOC(=O)/C=C\C,7.8
C#CCCOC(=O)/C=C/C,0.0

**C12H14S (±1 kJ/mol)**

isomer,ΔH relative to the lowest isomer listed (kJ/mol)
Cc1ccc(/C=C(\S)C2CC2)cc1,0.0
Cc1ccc(/C=C(/S)C2CC2)cc1,2.3